**Bond dissociation enthalpies (calculated, gas phase, 298.15 K, machine-learned potential, ±0.5 kcal/mol)**

N#CCC=CC(=O)CCl:

bond	radicals formed	bond dissociation enthalpy (kcal/mol)
C-Cl	[CH2]C(=O)C=CCC#N + chlorine atom ([Cl])	74.8
C-H	N#C[CH]C=CC(=O)CCl + hydrogen atom ([H])	79.9
C-C	N#CCC=C[C]=O + [CH2]Cl	79.9
C-H	N#CCC=CC(=O)[CH]Cl + hydrogen atom ([H])	90.6
C-C	[CH2]C#N + [CH]=CC(=O)CCl	94.2
C-C	[CH]=CCC#N + O=[C]CCl	96.7
C-C	[C]#N + [CH2]C=CC(=O)CCl	101.5
C-H	N#CCC=[C]C(=O)CCl + hydrogen atom ([H])	109.6
C-H	N#CC[C]=CC(=O)CCl + hydrogen atom ([H])	110.9

CC1CC(=O)N(S(C)(=O)=O)C1:

bond	radicals formed	bond dissociation enthalpy (kcal/mol)
N-S	CC1C[N]C(=O)C1 + C[S](=O)=O	77.7
C-S	CC1CC(=O)N([S](=O)=O)C1 + methyl radical ([CH3])	78.5
C-C	methyl radical ([CH3]) + CS(=O)(=O)N1C[CH]CC1=O	88.9
C-H	CC1[CH]C(=O)N(S(C)(=O)=O)C1 + hydrogen atom ([H])	95.3
C-H	CC1[CH]N(S(C)(=O)=O)C(=O)C1 + hydrogen atom ([H])	96.3
C-H	C[C]1CC(=O)N(S(C)(=O)=O)C1 + hydrogen atom ([H])	96.7
C-H	[CH2]C1CC(=O)N(S(C)(=O)=O)C1 + hydrogen atom ([H])	102.1
C-H	[CH2]S(=O)(=O)N1CC(C)CC1=O + hydrogen atom ([H])	104.7

C=CCCC(CCl)C(C)C:

bond	radicals formed	bond dissociation enthalpy (kcal/mol)
C-C	allyl radical ([CH2]C=C) + [CH2]C(CCl)C(C)C	74.2
C-C	C=CCC[CH]CCl + isopropyl radical (C[CH]C)	83.6
C-Cl	[CH2]C(CCC=C)C(C)C + chlorine atom ([Cl])	84.6
C-H	C=C[CH]CC(CCl)C(C)C + hydrogen atom ([H])	84.6
C-C	[CH2]CC=C + CC(C)[CH]CCl	85.8
C-C	C=CCC[CH]C(C)C + [CH2]Cl	86.4
C-C	C=CCCC([CH]C)CCl + methyl radical ([CH3])	87.2
C-H	C=CCC[C](CCl)C(C)C + hydrogen atom ([H])	94.8
C-H	C=CCCC(CCl)[C](C)C + hydrogen atom ([H])	95.3
C-H	C=CCCC([CH]Cl)C(C)C + hydrogen atom ([H])	96.6
C-H	C=CC[CH]C(CCl)C(C)C + hydrogen atom ([H])	98.6
C-C	vinyl radical ([CH]=C) + [CH2]CC(CCl)C(C)C	99.7
C-H	[CH2]C(C)C(CCl)CCC=C + hydrogen atom ([H])	101.3
C-H	C=[C]CCC(CCl)C(C)C + hydrogen atom ([H])	107.8
C-H	[CH]=CCCC(CCl)C(C)C + hydrogen atom ([H])	111.1